Computed positions (Å), a relaxed molecule. Atoms in no particular order

atom x y z
C1 -1.106 0.308 0.526
H2 0.195 3.191 1.132
C3 -1.452 -1.165 0.554
H4 0.616 2.777 -1.209
Si5 0.915 2.336 0.166
H6 -2.450 -1.425 0.883
C7 -1.832 0.965 -0.572
H8 0.990 -2.480 -1.175
C9 0.795 -1.844 -0.309
H10 1.524 -2.139 0.454
C11 0.414 0.536 0.411
C12 -0.587 -2.116 0.202
H13 -1.466 0.770 1.449
H14 0.480 -0.164 -1.620
H15 0.836 0.226 1.374
C16 0.989 -0.377 -0.676
H17 -0.895 -3.151 0.283
H18 2.367 2.437 0.407
H19 2.048 -0.169 -0.834
N20 -2.383 1.484 -1.448

Bonds of each atom but hydrogen, with their lengths:
C1: C3 1.513, C7 1.471, C11 1.541, H13 1.093
C3: C1 1.513, H6 1.083, C12 1.333
Si5: H2 1.477, H4 1.475, C11 1.884, H18 1.475
C7: C1 1.471, N20 1.158
C9: H8 1.092, H10 1.096, C12 1.498, C16 1.525
C11: C1 1.541, Si5 1.884, H15 1.096, C16 1.532
C12: C3 1.333, C9 1.498, H17 1.083
C16: C9 1.525, C11 1.532, H14 1.093, H19 1.091
N20: C7 1.158

Double bond: C3=C12
Triple bond: C7#N20

SMILES: N#C[C@H]1C=CCC[C@H]1[SiH3]

Atoms in the order of the SMILES: N20, C7, C1, C3, C12, C9, C16, C11, Si5